Bond dissociation enthalpies (calculated, isolated molecules, 298.15 K, some bonds left out, ±0.5 kcal/mol)

CS(=O)(=O)CCCC(=O)N=[N+]=[N-]

{"bond": "C-H", "radicals_formed": "[CH2]S(=O)(=O)CCCC(=O)N=[N+]=[N-] + [H] (hydrogen atom)", "bond_dissociation_enthalpy_kcal_per_mol": 104.8}
{"bond": "C-H", "radicals_formed": "CS(=O)(=O)[CH]CCC(=O)N=[N+]=[N-] + [H] (hydrogen atom)", "bond_dissociation_enthalpy_kcal_per_mol": 100.6}
{"bond": "C-H", "radicals_formed": "CS(=O)(=O)C[CH]CC(=O)N=[N+]=[N-] + [H] (hydrogen atom)", "bond_dissociation_enthalpy_kcal_per_mol": 99.0}
{"bond": "C-H", "radicals_formed": "CS(=O)(=O)CC[CH]C(=O)N=[N+]=[N-] + [H] (hydrogen atom)", "bond_dissociation_enthalpy_kcal_per_mol": 93.6}
{"bond": "C-C", "radicals_formed": "[CH2]S(C)(=O)=O + [CH2]CC(=O)N=[N+]=[N-]", "bond_dissociation_enthalpy_kcal_per_mol": 93.6}
{"bond": "C-C", "radicals_formed": "[CH2]CCS(C)(=O)=O + [N-]=[N+]=N[C]=O", "bond_dissociation_enthalpy_kcal_per_mol": 91.5}
{"bond": "C-C", "radicals_formed": "[CH2]CS(C)(=O)=O + [CH2]C(=O)N=[N+]=[N-]", "bond_dissociation_enthalpy_kcal_per_mol": 85.3}
{"bond": "C-N", "radicals_formed": "CS(=O)(=O)CCC[C]=O + [N]=[N+]=[N-]", "bond_dissociation_enthalpy_kcal_per_mol": 79.1}
{"bond": "C-S", "radicals_formed": "C[S](=O)=O + [CH2]CCC(=O)N=[N+]=[N-]", "bond_dissociation_enthalpy_kcal_per_mol": 73.3}
{"bond": "C-S", "radicals_formed": "[CH3] (methyl radical) + [N-]=[N+]=NC(=O)CCC[S](=O)=O", "bond_dissociation_enthalpy_kcal_per_mol": 71.9}

CC(C)CN=CCC(C)(C)C

{"bond": "C-H", "radicals_formed": "[CH2]C(C)(C)CC=NCC(C)C + [H] (hydrogen atom)", "bond_dissociation_enthalpy_kcal_per_mol": 102.7}
{"bond": "C-H", "radicals_formed": "[CH2]C(C)CN=CCC(C)(C)C + [H] (hydrogen atom)", "bond_dissociation_enthalpy_kcal_per_mol": 102.1}
{"bond": "C-H", "radicals_formed": "C[C](C)CN=CCC(C)(C)C + [H] (hydrogen atom)", "bond_dissociation_enthalpy_kcal_per_mol": 97.7}
{"bond": "C-H", "radicals_formed": "CC(C)CN=[C]CC(C)(C)C + [H] (hydrogen atom)", "bond_dissociation_enthalpy_kcal_per_mol": 96.1}
{"bond": "C-C", "radicals_formed": "[CH]=NCC(C)C + [CH2]C(C)(C)C", "bond_dissociation_enthalpy_kcal_per_mol": 90.2}
{"bond": "C-C", "radicals_formed": "[CH3] (methyl radical) + C[CH]CN=CCC(C)(C)C", "bond_dissociation_enthalpy_kcal_per_mol": 89.7}
{"bond": "C-H", "radicals_formed": "CC(C)CN=C[CH]C(C)(C)C + [H] (hydrogen atom)", "bond_dissociation_enthalpy_kcal_per_mol": 88.9}
{"bond": "C-C", "radicals_formed": "C[C](C)CC=NCC(C)C + [CH3] (methyl radical)", "bond_dissociation_enthalpy_kcal_per_mol": 87.1}
{"bond": "C-H", "radicals_formed": "CC(C)[CH]N=CCC(C)(C)C + [H] (hydrogen atom)", "bond_dissociation_enthalpy_kcal_per_mol": 86.7}
{"bond": "C-C", "radicals_formed": "C[CH]C (isopropyl radical) + [CH2]N=CCC(C)(C)C", "bond_dissociation_enthalpy_kcal_per_mol": 76.9}
{"bond": "C-N", "radicals_formed": "[CH2]C(C)C + CC(C)(C)CC=[N]", "bond_dissociation_enthalpy_kcal_per_mol": 75.5}
{"bond": "C-C", "radicals_formed": "[CH2]C=NCC(C)C + C[C](C)C (tert-butyl radical)", "bond_dissociation_enthalpy_kcal_per_mol": 75.3}

N#CCNC(=O)C(CF)C(F)(F)F

{"bond": "C-F", "radicals_formed": "N#CCNC(=O)C(CF)[C](F)F + [F] (fluorine atom)", "bond_dissociation_enthalpy_kcal_per_mol": 126.2}
{"bond": "C-F", "radicals_formed": "[CH2]C(C(=O)NCC#N)C(F)(F)F + [F] (fluorine atom)", "bond_dissociation_enthalpy_kcal_per_mol": 111.0}
{"bond": "N-H", "radicals_formed": "N#CC[N]C(=O)C(CF)C(F)(F)F + [H] (hydrogen atom)", "bond_dissociation_enthalpy_kcal_per_mol": 109.8}
{"bond": "C-C", "radicals_formed": "[C]#N + [CH2]NC(=O)C(CF)C(F)(F)F", "bond_dissociation_enthalpy_kcal_per_mol": 109.1}
{"bond": "C-H", "radicals_formed": "N#CCNC(=O)C([CH]F)C(F)(F)F + [H] (hydrogen atom)", "bond_dissociation_enthalpy_kcal_per_mol": 100.3}
{"bond": "C-H", "radicals_formed": "N#CCNC(=O)[C](CF)C(F)(F)F + [H] (hydrogen atom)", "bond_dissociation_enthalpy_kcal_per_mol": 98.6}
{"bond": "C-N", "radicals_formed": "N#CC[NH] + O=[C]C(CF)C(F)(F)F", "bond_dissociation_enthalpy_kcal_per_mol": 98.5}
{"bond": "C-C", "radicals_formed": "N#CCNC(=O)[CH]CF + F[C](F)F", "bond_dissociation_enthalpy_kcal_per_mol": 90.5}
{"bond": "C-C", "radicals_formed": "N#CCNC(=O)[CH]C(F)(F)F + [CH2]F", "bond_dissociation_enthalpy_kcal_per_mol": 90.1}
{"bond": "C-C", "radicals_formed": "N#CCN[C]=O + FC[CH]C(F)(F)F", "bond_dissociation_enthalpy_kcal_per_mol": 87.3}
{"bond": "C-N", "radicals_formed": "[CH2]C#N + [NH]C(=O)C(CF)C(F)(F)F", "bond_dissociation_enthalpy_kcal_per_mol": 86.5}
{"bond": "C-H", "radicals_formed": "N#C[CH]NC(=O)C(CF)C(F)(F)F + [H] (hydrogen atom)", "bond_dissociation_enthalpy_kcal_per_mol": 85.1}

CN(C)CCCC(=O)O

{"bond": "C-O", "radicals_formed": "CN(C)CCC[C]=O + [OH] (hydroxyl radical)", "bond_dissociation_enthalpy_kcal_per_mol": 110.0}
{"bond": "O-H", "radicals_formed": "CN(C)CCCC([O])=O + [H] (hydrogen atom)", "bond_dissociation_enthalpy_kcal_per_mol": 109.4}
{"bond": "C-H", "radicals_formed": "CN(C)C[CH]CC(=O)O + [H] (hydrogen atom)", "bond_dissociation_enthalpy_kcal_per_mol": 97.7}
{"bond": "C-H", "radicals_formed": "CN(C)CC[CH]C(=O)O + [H] (hydrogen atom)", "bond_dissociation_enthalpy_kcal_per_mol": 94.9}
{"bond": "C-C", "radicals_formed": "[CH2]CCN(C)C + O=[C]O", "bond_dissociation_enthalpy_kcal_per_mol": 94.4}
{"bond": "C-H", "radicals_formed": "CN(C)[CH]CCC(=O)O + [H] (hydrogen atom)", "bond_dissociation_enthalpy_kcal_per_mol": 93.2}
{"bond": "C-H", "radicals_formed": "[CH2]N(C)CCCC(=O)O + [H] (hydrogen atom)", "bond_dissociation_enthalpy_kcal_per_mol": 93.1}
{"bond": "C-C", "radicals_formed": "[CH2]CN(C)C + [CH2]C(=O)O", "bond_dissociation_enthalpy_kcal_per_mol": 87.1}
{"bond": "C-C", "radicals_formed": "[CH2]N(C)C + [CH2]CC(=O)O", "bond_dissociation_enthalpy_kcal_per_mol": 82.4}
{"bond": "C-N", "radicals_formed": "C[N]C + [CH2]CCC(=O)O", "bond_dissociation_enthalpy_kcal_per_mol": 80.6}
{"bond": "C-N", "radicals_formed": "[CH3] (methyl radical) + C[N]CCCC(=O)O", "bond_dissociation_enthalpy_kcal_per_mol": 78.2}

C#Cn1nnc(OC(C(C)C)(n2cnnn2)S(C)(=O)=O)n1

{"bond": "C-H", "radicals_formed": "[C]#Cn1nnc(OC(C(C)C)(n2cnnn2)S(C)(=O)=O)n1 + [H] (hydrogen atom)", "bond_dissociation_enthalpy_kcal_per_mol": 131.3}
{"bond": "C-H", "radicals_formed": "C#Cn1nnc(OC(C(C)C)(n2[c]nnn2)S(C)(=O)=O)n1 + [H] (hydrogen atom)", "bond_dissociation_enthalpy_kcal_per_mol": 120.5}
{"bond": "C-N", "radicals_formed": "[C]#C + CC(C)C(OC1=N[N]N=N1)(n1cnnn1)S(C)(=O)=O", "bond_dissociation_enthalpy_kcal_per_mol": 114.7}
{"bond": "C-H", "radicals_formed": "C#Cn1nnc(OC(C(C)C)(n2cnnn2)S([CH2])(=O)=O)n1 + [H] (hydrogen atom)", "bond_dissociation_enthalpy_kcal_per_mol": 104.8}
{"bond": "C-H", "radicals_formed": "C#Cn1nnc(OC(C([CH2])C)(n2cnnn2)S(C)(=O)=O)n1 + [H] (hydrogen atom)", "bond_dissociation_enthalpy_kcal_per_mol": 102.2}
{"bond": "C-H", "radicals_formed": "C#Cn1nnc(OC([C](C)C)(n2cnnn2)S(C)(=O)=O)n1 + [H] (hydrogen atom)", "bond_dissociation_enthalpy_kcal_per_mol": 92.8}
{"bond": "C-N", "radicals_formed": "C#Cn1nnc(O[C](C(C)C)S(C)(=O)=O)n1 + C1=NN=N[N]1", "bond_dissociation_enthalpy_kcal_per_mol": 89.6}
{"bond": "C-C", "radicals_formed": "C#Cn1nnc(O[C](n2cnnn2)S(C)(=O)=O)n1 + C[CH]C (isopropyl radical)", "bond_dissociation_enthalpy_kcal_per_mol": 86.9}
{"bond": "C-C", "radicals_formed": "C#Cn1nnc(OC([CH]C)(n2cnnn2)S(C)(=O)=O)n1 + [CH3] (methyl radical)", "bond_dissociation_enthalpy_kcal_per_mol": 85.5}
{"bond": "C-S", "radicals_formed": "C#Cn1nnc(OC(C(C)C)(n2cnnn2)[S](=O)=O)n1 + [CH3] (methyl radical)", "bond_dissociation_enthalpy_kcal_per_mol": 70.2}
{"bond": "C-O", "radicals_formed": "C#Cn1nnc([O])n1 + CC(C)[C](n1cnnn1)S(C)(=O)=O", "bond_dissociation_enthalpy_kcal_per_mol": 59.6}
{"bond": "C-S", "radicals_formed": "C#Cn1nnc(O[C](C(C)C)n2cnnn2)n1 + C[S](=O)=O", "bond_dissociation_enthalpy_kcal_per_mol": 58.5}

CSc1ccc(C)s1

{"bond": "C-H", "radicals_formed": "CSc1[c]cc(C)s1 + [H] (hydrogen atom)", "bond_dissociation_enthalpy_kcal_per_mol": 115.8}
{"bond": "C-H", "radicals_formed": "CSc1c[c]c(C)s1 + [H] (hydrogen atom)", "bond_dissociation_enthalpy_kcal_per_mol": 115.0}
{"bond": "C-C", "radicals_formed": "CSc1cc[c]s1 + [CH3] (methyl radical)", "bond_dissociation_enthalpy_kcal_per_mol": 107.3}
{"bond": "C-H", "radicals_formed": "[CH2]Sc1ccc(C)s1 + [H] (hydrogen atom)", "bond_dissociation_enthalpy_kcal_per_mol": 94.6}
{"bond": "C-S", "radicals_formed": "C[S] + Cc1cc[c]s1", "bond_dissociation_enthalpy_kcal_per_mol": 91.0}
{"bond": "C-H", "radicals_formed": "[CH2]c1ccc(SC)s1 + [H] (hydrogen atom)", "bond_dissociation_enthalpy_kcal_per_mol": 86.5}
{"bond": "C-S", "radicals_formed": "[CH3] (methyl radical) + Cc1ccc([S])s1", "bond_dissociation_enthalpy_kcal_per_mol": 60.8}

C=CC(=C)C(C)C

{"bond": "C-H", "radicals_formed": "[CH]=C(C=C)C(C)C + [H] (hydrogen atom)", "bond_dissociation_enthalpy_kcal_per_mol": 112.1}
{"bond": "C-C", "radicals_formed": "[CH]=C (vinyl radical) + C=[C]C(C)C", "bond_dissociation_enthalpy_kcal_per_mol": 111.7}
{"bond": "C-H", "radicals_formed": "[CH]=CC(=C)C(C)C + [H] (hydrogen atom)", "bond_dissociation_enthalpy_kcal_per_mol": 110.7}
{"bond": "C-H", "radicals_formed": "[CH2]C(C)C(=C)C=C + [H] (hydrogen atom)", "bond_dissociation_enthalpy_kcal_per_mol": 101.7}
{"bond": "C-H", "radicals_formed": "C=[C]C(=C)C(C)C + [H] (hydrogen atom)", "bond_dissociation_enthalpy_kcal_per_mol": 100.6}
{"bond": "C-C", "radicals_formed": "C=[C]C=C + C[CH]C (isopropyl radical)", "bond_dissociation_enthalpy_kcal_per_mol": 88.6}
{"bond": "C-H", "radicals_formed": "C=CC(=C)[C](C)C + [H] (hydrogen atom)", "bond_dissociation_enthalpy_kcal_per_mol": 86.7}
{"bond": "C-C", "radicals_formed": "C=CC(=C)[CH]C + [CH3] (methyl radical)", "bond_dissociation_enthalpy_kcal_per_mol": 76.1}